## Computed bond dissociation enthalpy by substituent (isolated molecules, 298.15 K, machine-learned potential, ±0.5 kcal/mol)

substituent: molecule, product, bond dissociation enthalpy (kcal/mol)
- tert-butyl: CC(C)(C)c1ccc(C(=O)O)nn1, CC(C)(C)c1c[c]c(C(=O)O)nn1 + [H], 114.1
- dimethylamino: CN(C)c1ccc(C(=O)O)nn1, CN(C)c1c[c]c(C(=O)O)nn1 + [H], 114.2
- isopropyl: CC(C)c1ccc(C(=O)O)nn1, CC(C)c1c[c]c(C(=O)O)nn1 + [H], 114.3
- aminomethyl: NCc1ccc(C(=O)O)nn1, NCc1c[c]c(C(=O)O)nn1 + [H], 114.3
- ethyl: CCc1ccc(C(=O)O)nn1, CCc1c[c]c(C(=O)O)nn1 + [H], 114.4
- cyclopropyl: O=C(O)c1ccc(C2CC2)nn1, O=C(O)c1[c]cc(C2CC2)nn1 + [H], 114.4
- methyl: Cc1ccc(C(=O)O)nn1, Cc1c[c]c(C(=O)O)nn1 + [H], 114.4
- phenyl: O=C(O)c1ccc(-c2ccccc2)nn1, O=C(O)c1[c]cc(-c2ccccc2)nn1 + [H], 114.5
- vinyl: C=Cc1ccc(C(=O)O)nn1, C=Cc1c[c]c(C(=O)O)nn1 + [H], 114.5
- benzyl: O=C(O)c1ccc(Cc2ccccc2)nn1, O=C(O)c1[c]cc(Cc2ccccc2)nn1 + [H], 114.5
- amino: Nc1ccc(C(=O)O)nn1, Nc1c[c]c(C(=O)O)nn1 + [H], 114.6
- H: O=C(O)c1cccnn1, O=C(O)c1[c]ccnn1 + [H], 114.6
- methylthio: CSc1ccc(C(=O)O)nn1, CSc1c[c]c(C(=O)O)nn1 + [H], 114.8
- ethynyl: C#Cc1ccc(C(=O)O)nn1, C#Cc1c[c]c(C(=O)O)nn1 + [H], 114.8
- acetyl: CC(=O)c1ccc(C(=O)O)nn1, CC(=O)c1c[c]c(C(=O)O)nn1 + [H], 114.9
- methoxy: COc1ccc(C(=O)O)nn1, COc1c[c]c(C(=O)O)nn1 + [H], 114.9
- mercapto: O=C(O)c1ccc(S)nn1, O=C(O)c1[c]cc(S)nn1 + [H], 114.9
- bromo: O=C(O)c1ccc(Br)nn1, O=C(O)c1[c]cc(Br)nn1 + [H], 115.0
- acetamido: CC(=O)Nc1ccc(C(=O)O)nn1, CC(=O)Nc1c[c]c(C(=O)O)nn1 + [H], 115.0
- methoxycarbonyl: COC(=O)c1ccc(C(=O)O)nn1, COC(=O)c1c[c]c(C(=O)O)nn1 + [H], 115.0
- chloro: O=C(O)c1ccc(Cl)nn1, O=C(O)c1[c]cc(Cl)nn1 + [H], 115.1
- hydroxymethyl: O=C(O)c1ccc(CO)nn1, O=C(O)c1[c]cc(CO)nn1 + [H], 115.1
- formyl: O=Cc1ccc(C(=O)O)nn1, O=Cc1c[c]c(C(=O)O)nn1 + [H], 115.1
- acetoxy: CC(=O)Oc1ccc(C(=O)O)nn1, CC(=O)Oc1c[c]c(C(=O)O)nn1 + [H], 115.1
- carbamoyl: NC(=O)c1ccc(C(=O)O)nn1, NC(=O)c1c[c]c(C(=O)O)nn1 + [H], 115.2
- hydroxy: O=C(O)c1ccc(O)nn1, O=C(O)c1[c]cc(O)nn1 + [H], 115.2
- methylsulfonyl: CS(=O)(=O)c1ccc(C(=O)O)nn1, CS(=O)(=O)c1c[c]c(C(=O)O)nn1 + [H], 115.4
- fluoro: O=C(O)c1ccc(F)nn1, O=C(O)c1[c]cc(F)nn1 + [H], 115.4
- trifluoromethyl: O=C(O)c1ccc(C(F)(F)F)nn1, O=C(O)c1[c]cc(C(F)(F)F)nn1 + [H], 115.5
- cyano: N#Cc1ccc(C(=O)O)nn1, N#Cc1c[c]c(C(=O)O)nn1 + [H], 115.6
- carboxy: O=C(O)c1ccc(C(=O)O)nn1, O=C(O)c1[c]cc(C(=O)O)nn1 + [H], 115.7
- nitro: O=C(O)c1ccc([N+](=O)[O-])nn1, O=C(O)c1[c]cc([N+](=O)[O-])nn1 + [H], 115.9